Vibrations, computed (isolated molecules, harmonic)

C/N=C(/CO)Cc1ccc(Cl)cc1, C10H12ClNO

Harmonic vibrations (cm^-1): 16, 37, 61, 81, 128, 159, 211, 246, 266, 286, 320, 350, 392, 414, 458, 478, 504, 545, 638, 667, 689, 720, 811, 822, 835, 842, 927, 968, 982, 1015, 1035, 1087, 1109, 1122, 1125, 1131, 1156, 1186, 1201, 1214, 1248, 1269, 1301, 1320, 1337, 1364, 1438, 1442, 1478, 1480, 1494, 1504, 1515, 1532, 1620, 1647, 1738, 2987, 3012, 3029, 3034, 3078, 3101, 3124, 3176, 3180, 3212, 3213, 3648
Zero-point energy: 5.502 eV
Entropy at 298.15 K (vibrations below 60 cm^-1 counted as 60): 476.6 J/(mol K)
Rotational constants (GHz): 1.652, 0.299, 0.290

C/N=C(\CO)Cc1ccc(Cl)cc1, C10H12ClNO

Harmonic vibrations (cm^-1): 33, 53, 56, 84, 116, 136, 211, 244, 263, 297, 323, 364, 370, 408, 419, 478, 496, 522, 605, 642, 671, 727, 791, 825, 847, 852, 923, 971, 979, 991, 1036, 1053, 1089, 1104, 1119, 1120, 1144, 1196, 1203, 1220, 1222, 1292, 1303, 1322, 1354, 1375, 1415, 1436, 1439, 1472, 1481, 1495, 1520, 1529, 1618, 1644, 1706, 3009, 3010, 3064, 3071, 3082, 3121, 3136, 3178, 3180, 3211, 3212, 3820
Zero-point energy: 5.498 eV
Entropy at 298.15 K (vibrations below 60 cm^-1 counted as 60): 479.8 J/(mol K)
Rotational constants (GHz): 1.541, 0.324, 0.302

C/N=C(\CO)OC(C)=O, C5H9NO3

Harmonic vibrations (cm^-1): 54, 62, 88, 100, 134, 174, 267, 286, 334, 361, 438, 553, 562, 614, 646, 675, 852, 939, 972, 1036, 1074, 1081, 1102, 1133, 1152, 1193, 1243, 1299, 1389, 1414, 1440, 1452, 1480, 1486, 1494, 1503, 1530, 1764, 1788, 3044, 3048, 3069, 3111, 3125, 3127, 3145, 3186, 3772
Zero-point energy: 3.955 eV
Entropy at 298.15 K (vibrations below 60 cm^-1 counted as 60): 420.2 J/(mol K)
Rotational constants (GHz): 2.813, 1.142, 0.917

C/N=C(/CO)[S@@](C)=O, C4H9NO2S

Harmonic vibrations (cm^-1): 82, 133, 142, 180, 207, 230, 236, 266, 312, 364, 414, 476, 544, 635, 686, 690, 929, 959, 982, 1045, 1061, 1087, 1111, 1122, 1191, 1242, 1331, 1378, 1438, 1446, 1457, 1475, 1490, 1491, 1516, 1718, 3021, 3034, 3047, 3100, 3129, 3133, 3153, 3166, 3698
Zero-point energy: 3.691 eV
Entropy at 298.15 K (vibrations below 60 cm^-1 counted as 60): 398.6 J/(mol K)
Rotational constants (GHz): 2.134, 1.599, 1.155